Computed isomers (gas phase, 298.15 K):

C13H24 (±0.6 kcal/mol):

| isomer | enthalpy above the lowest of these (kcal/mol) |
| --- | --- |
| CC(C)[C@@H]1CCC[C@@H]2CCCC[C@H]21 | 0.0 |
| CC(C)(C)[C@@H]1CC[C@@H]2CCCC[C@H]21 | 4.2 |
| CC(C)(C)[C@@H]1CC[C@H]2CCC[C@@H]2C1 | 5.0 |
| C1CCC[C@@H]2CCCCC[C@H]2CC1 | 19.4 |
| C=C[C@@H]1CC[C@@H](C(C)(C)C)[C@@H](C)C1 | 21.4 |
| CC(C)(C)[C@@H]1CCC[C@H](C2CC2)C1 | 24.9 |
| C1CCC(CCCC2CCC2)CC1 | 26.8 |
| C=C[C@@H](C[C@H](C=C)C(C)C)C(C)C | 39.3 |

C9H10ClN (±0.5 kcal/mol):

| isomer | enthalpy above the lowest of these (kcal/mol) |
| --- | --- |
| C=Cc1cccc(CN)c1Cl | 0.0 |
| C=Cc1cc(Cl)cc(NC)c1 | 0.8 |

C14H15N5O (±0.3 kcal/mol):

| isomer | enthalpy above the lowest of these (kcal/mol) |
| --- | --- |
| O=C(Nc1[nH]ncc1/C=N/C1CCC1)c1ccncc1 | 0.0 |
| O=C(Nc1[nH]ncc1/C=N\C1CCC1)c1ccncc1 | 11.8 |

C10H12ClN3O4S3 (±0.3 kcal/mol):

| isomer | enthalpy above the lowest of these (kcal/mol) |
| --- | --- |
| C[C@@]1(Cl)SCCSC[C@H]1[C@](OC=O)(C(=O)O)c1nnns1 | 0.0 |
| C[C@@]1(Cl)SCCSC[C@H]1[C@@](OC=O)(C(=O)O)c1nnns1 | 0.6 |
| C[C@@]1(Cl)SCCSC[C@@H]1[C@](OC=O)(C(=O)O)c1nnns1 | 1.4 |
| C[C@@]1(Cl)SCCSC[C@@H]1[C@@](OC=O)(C(=O)O)c1nnns1 | 1.5 |

C12H12F3NO2 (±0.8 kcal/mol):

| isomer | enthalpy above the lowest of these (kcal/mol) |
| --- | --- |
| COC(=O)c1cccc2c1N[C@@H](C(F)(F)F)CC2 | 0.0 |
| O=C(C[C@@]1(C(F)(F)F)CCOC1)c1ccccn1 | 27.3 |
| O=C(c1cccc(C(F)(F)F)c1)[C@@H]1NCCCO1 | 28.3 |
| COc1c(C(F)(F)F)n(CCO)c2ccccc12 | 37.9 |

C12H14N2O2 (±0.3 kcal/mol):

| isomer | enthalpy above the lowest of these (kcal/mol) |
| --- | --- |
| C=CC/C(Cc1ccc([N+](=O)[O-])cc1)=N\C | 0.0 |
| C=CC/C(Cc1ccc([N+](=O)[O-])cc1)=N/C | 0.9 |

C13H15NO (±0.2 kcal/mol):

| isomer | enthalpy above the lowest of these (kcal/mol) |
| --- | --- |
| C=C/C=C(\C(=O)N(C)C)c1ccccc1 | 0.0 |
| C=C/C=C(/C(=O)N(C)C)c1ccccc1 | 1.6 |

C11H10N2O3 (±0.7 kcal/mol):

| isomer | enthalpy above the lowest of these (kcal/mol) |
| --- | --- |
| N#Cc1ccc([C@@H](O)C(=O)CC(N)=O)cc1 | 0.0 |
| NC(=O)/C=C/C=C/c1ccc([N+](=O)[O-])cc1 | 72.2 |
| O=[N+]([O-])c1ccc(/C=C/C=N/[C@@H]2CO2)cc1 | 115.3 |
| CC#C/C(Cc1ccc([N+](=O)[O-])cc1)=N\O | 137.6 |
| C#CCC/C(=N\O)c1ccc([N+](=O)[O-])cc1 | 141.2 |